Conformers of CO[C@H]1N[C@H]1[C@H]1CO1 (calculated, isolated molecules, atoms numbered as in the SMILES, hydrogens last, machine-learned potential, ±0.004 eV)

conformer: shape | ΔE (eV)
1: C1-O2-C3-N4 76°; N4-C5-C6-C7 -172° | 0.000
2: C1-O2-C3-N4 80°; N4-C5-C6-C7 -62°; hydrogen bond N4-H···O8 2.22 Å | 0.054
3: C1-O2-C3-N4 74°; N4-C5-C6-C7 115° | 0.057
4: C1-O2-C3-N4 84°; N4-C5-C6-C7 -162° | 0.072
5: C1-O2-C3-N4 -161°; N4-C5-C6-C7 -60°; hydrogen bond N4-H···O8 2.25 Å | 0.101